Conformers of C[C@H](c1ccncc1O)[C@]1(NO)CCCS1 (computed, gas phase, atoms numbered as in the SMILES, hydrogens last, ±0.4 kJ/mol)

| conformer | shape | energy above the lowest (kJ/mol) |
| --- | --- | --- |
| 1 | C1-C2-C3-C4 112°; C7-C8-O9-H24 152°; C1-C2-C10-N11 56°; C2-C10-N11-O12 -87°; C10-N11-O12-H26 120° | 0.0 |
| 2 | C1-C2-C3-C4 -31°; C7-C8-O9-H24 -146°; C1-C2-C10-N11 -179°; C2-C10-N11-O12 -96°; C10-N11-O12-H26 112° | 1.7 |
| 3 | C1-C2-C3-C4 120°; C7-C8-O9-H24 161°; C1-C2-C10-N11 -66°; C2-C10-N11-O12 -74°; C10-N11-O12-H26 127° | 4.6 |
| 4 | C1-C2-C3-C4 -21°; C7-C8-O9-H24 -144°; C1-C2-C10-N11 -152°; C2-C10-N11-O12 -177°; C10-N11-O12-H26 -52° | 4.6 |